Calculated conformers (isolated molecules, atoms numbered as in the SMILES, hydrogens last, ±0.004 eV)

OCC[C@H]1Cc2ccc(F)cc2C1

| conformer | shape | ΔE (eV) |
| --- | --- | --- |
| 1 | H14-O1-C2-C3 -179°; O1-C2-C3-C4 -60°; C2-C3-C4-C5 -180° | 0.000 |
| 2 | H14-O1-C2-C3 -180°; O1-C2-C3-C4 -178°; C2-C3-C4-C5 177° | 0.020 |
| 3 | H14-O1-C2-C3 -60°; O1-C2-C3-C4 -179°; C2-C3-C4-C5 63° | 0.024 |
| 4 | H14-O1-C2-C3 67°; O1-C2-C3-C4 -65°; C2-C3-C4-C5 179° | 0.024 |
| 5 | H14-O1-C2-C3 -62°; O1-C2-C3-C4 -177°; C2-C3-C4-C5 177° | 0.027 |

OCC[C@H]1Cc2ccccc2[C@@H](Cl)C1

| conformer | shape | ΔE (eV) |
| --- | --- | --- |
| 1 | H15-O1-C2-C3 177°; O1-C2-C3-C4 58°; C2-C3-C4-C5 59° | 0.000 |
| 2 | H15-O1-C2-C3 -66°; O1-C2-C3-C4 -58°; C2-C3-C4-C5 170° | 0.018 |
| 3 | H15-O1-C2-C3 -60°; O1-C2-C3-C4 179°; C2-C3-C4-C5 62° | 0.040 |
| 4 | H15-O1-C2-C3 -176°; O1-C2-C3-C4 -175°; C2-C3-C4-C5 171° | 0.040 |
| 5 | H15-O1-C2-C3 -175°; O1-C2-C3-C4 -74°; C2-C3-C4-C5 65° | 0.044 |

OCC[C@H]1Cc2cccnc2C1

| conformer | shape | ΔE (eV) |
| --- | --- | --- |
| 1 | H13-O1-C2-C3 -179°; O1-C2-C3-C4 -60°; C2-C3-C4-C5 179° | 0.000 |
| 2 | H13-O1-C2-C3 -178°; O1-C2-C3-C4 -178°; C2-C3-C4-C5 177° | 0.019 |
| 3 | H13-O1-C2-C3 71°; O1-C2-C3-C4 -64°; C2-C3-C4-C5 179° | 0.022 |
| 4 | H13-O1-C2-C3 -177°; O1-C2-C3-C4 -68°; C2-C3-C4-C5 69° | 0.023 |
| 5 | H13-O1-C2-C3 179°; O1-C2-C3-C4 178°; C2-C3-C4-C5 63° | 0.027 |

OCC[C@H]1Cc2ccnnc2C1

| conformer | shape | ΔE (eV) |
| --- | --- | --- |
| 1 | H13-O1-C2-C3 179°; O1-C2-C3-C4 -61°; C2-C3-C4-C5 179° | 0.000 |
| 2 | H13-O1-C2-C3 -176°; O1-C2-C3-C4 -66°; C2-C3-C4-C5 69° | 0.014 |
| 3 | H13-O1-C2-C3 179°; O1-C2-C3-C4 -60°; C2-C3-C4-C5 176° | 0.015 |
| 4 | H13-O1-C2-C3 177°; O1-C2-C3-C4 58°; C2-C3-C4-C5 68° | 0.025 |
| 5 | H13-O1-C2-C3 180°; O1-C2-C3-C4 180°; C2-C3-C4-C5 63° | 0.037 |

OCC[C@H]1Cc2cnsc2C1

| conformer | shape | ΔE (eV) |
| --- | --- | --- |
| 1 | H12-O1-C2-C3 180°; O1-C2-C3-C4 61°; C2-C3-C4-C5 61° | 0.000 |
| 2 | H12-O1-C2-C3 -179°; O1-C2-C3-C4 -61°; C2-C3-C4-C5 178° | 0.000 |
| 3 | H12-O1-C2-C3 -66°; O1-C2-C3-C4 -59°; C2-C3-C4-C5 178° | 0.014 |
| 4 | H12-O1-C2-C3 -180°; O1-C2-C3-C4 61°; C2-C3-C4-C5 70° | 0.020 |
| 5 | H12-O1-C2-C3 62°; O1-C2-C3-C4 177°; C2-C3-C4-C5 176° | 0.034 |

OCCC1Cc2nc[nH]c2C1

| conformer | shape | ΔE (eV) |
| --- | --- | --- |
| 1 | H12-O1-C2-C3 -178°; O1-C2-C3-C4 63°; C2-C3-C4-C5 62° | 0.000 |
| 2 | H12-O1-C2-C3 -64°; O1-C2-C3-C4 -59°; C2-C3-C4-C5 177° | 0.009 |
| 3 | H12-O1-C2-C3 -79°; O1-C2-C3-C4 66°; C2-C3-C4-C5 52° | 0.009 |
| 4 | H12-O1-C2-C3 70°; O1-C2-C3-C4 -64°; C2-C3-C4-C5 -61° | 0.018 |
| 5 | H12-O1-C2-C3 -178°; O1-C2-C3-C4 -179°; C2-C3-C4-C5 -63° | 0.019 |